## Conformers, calculated (isolated molecules, atoms numbered as in the SMILES, hydrogens last, ±0.4 kJ/mol)

### COC(=O)N1CC[C@H](C#N)C1

conformer,shape,ΔE (kJ/mol)
1,C1-O2-C3-O4 -1°; O2-C3-N5-C6 177°,0.00
2,C1-O2-C3-O4 0°; O2-C3-N5-C6 -5°,0.32
3,C1-O2-C3-O4 -1°; O2-C3-N5-C6 0°,0.39

### COC(=O)N1CC[C@H](C(C)=O)C1

conformer,shape,ΔE (kJ/mol)
1,C1-O2-C3-O4 0°; O2-C3-N5-C6 -3°; C7-C8-C9-C10 -172°,0.00
2,C1-O2-C3-O4 -1°; O2-C3-N5-C6 -1°; C7-C8-C9-C10 -175°,1.44
3,C1-O2-C3-O4 1°; O2-C3-N5-C6 -8°; C7-C8-C9-C10 87°,2.03
4,C1-O2-C3-O4 0°; O2-C3-N5-C6 178°; C7-C8-C9-C10 57°,2.03
5,C1-O2-C3-O4 0°; O2-C3-N5-C6 178°; C7-C8-C9-C10 -177°,2.32

### COC(=O)N1CC[C@H](C(C)C)C1

conformer,shape,ΔE (kJ/mol)
1,C1-O2-C3-O4 -1°; O2-C3-N5-C6 2°; C7-C8-C9-C10 -177°,0.00
2,C1-O2-C3-O4 0°; O2-C3-N5-C6 178°; C7-C8-C9-C10 -177°,0.04
3,C1-O2-C3-O4 -1°; O2-C3-N5-C6 0°; C7-C8-C9-C10 178°,6.64
4,C1-O2-C3-O4 0°; O2-C3-N5-C6 178°; C7-C8-C9-C10 -58°,6.65

### COC(=O)N1CC[C@H](C=O)C1

conformer,shape,ΔE (kJ/mol)
1,C1-O2-C3-O4 0°; O2-C3-N5-C6 2°; C7-C8-C9-O10 9°,0.00
2,C1-O2-C3-O4 -1°; O2-C3-N5-C6 2°; C7-C8-C9-O10 118°,2.98
3,C1-O2-C3-O4 0°; O2-C3-N5-C6 178°; C7-C8-C9-O10 121°,2.98
4,C1-O2-C3-O4 1°; O2-C3-N5-C6 1°; C7-C8-C9-O10 105°,6.30
5,C1-O2-C3-O4 0°; O2-C3-N5-C6 -177°; C7-C8-C9-O10 111°,6.44

### COC(=O)N1CC[C@H](Cl)C1

conformer,shape,ΔE (kJ/mol)
1,C1-O2-C3-O4 1°; O2-C3-N5-C6 -1°,0.00
2,C1-O2-C3-O4 0°; O2-C3-N5-C6 178°,3.26
3,C1-O2-C3-O4 -1°; O2-C3-N5-C6 4°,3.67